Electron affinities of radicals, computed (gas phase, 298.15 K, from a machine-learned potential, ±2 kJ/mol)

radical	anion	electron affinity (kJ/mol)
CC(C)N1CC([NH])CC1=O	CC(C)N1CC([NH-])CC1=O	129.2
CC(C)N1CC[CH]C1=O	CC(C)N1CC[CH-]C1=O	136.0
CC1[CH]C(=O)N(C(C)(C)C)C1	CC1[CH-]C(=O)N(C(C)(C)C)C1	149.1
CC(C)N1CC(Cc2ccccc2)[CH]C1=O	CC(C)N1CC(Cc2ccccc2)[CH-]C1=O	156.1
CC(C)N1CC(N)[CH]C1=O	CC(C)N1CC(N)[CH-]C1=O	163.1
CC(C)N1CC(c2ccccc2)[CH]C1=O	CC(C)N1CC(c2ccccc2)[CH-]C1=O	164.4
CC(C)N1CC(CO)[CH]C1=O	CC(C)N1CC(CO)[CH-]C1=O	181.5
CC(C)N1CC(S)[CH]C1=O	CC(C)N1CC(S)[CH-]C1=O	184.5
CC(C)N1CC(O)[CH]C1=O	CC(C)N1CC(O)[CH-]C1=O	194.0
CC(C)N1CC(F)[CH]C1=O	CC(C)N1CC(F)[CH-]C1=O	205.5
CC(C)N1CC(C[O])CC1=O	CC(C)N1CC(C[O-])CC1=O	223.9
CC1[CH]C(=O)N(C#N)C1	CC1[CH-]C(=O)N(C#N)C1	228.9
CC(C)N1CC([N+](=O)[O-])[CH]C1=O	CC(C)N1CC([N+](=O)[O-])[CH-]C1=O	232.0
CC(C)N1CC([O])CC1=O	CC(C)N1CC([O-])CC1=O	237.0
CC(C)N1CC([S])CC1=O	CC(C)N1CC([S-])CC1=O	246.0